## Bond dissociation enthalpy by substituent (computed, gas phase, 298.15 K, ±2 kJ/mol)

{"substituent": "formyl", "molecule": "O=CCNC(=O)CN[N+](=O)[O-]", "product": "[CH2]C=O + [NH]C(=O)CN[N+](=O)[O-]", "bond_dissociation_enthalpy_kj_per_mol": 382}
{"substituent": "carboxy", "molecule": "O=C(O)CNC(=O)CN[N+](=O)[O-]", "product": "[CH2]C(=O)O + [NH]C(=O)CN[N+](=O)[O-]", "bond_dissociation_enthalpy_kj_per_mol": 392}
{"substituent": "amino", "molecule": "NCNC(=O)CN[N+](=O)[O-]", "product": "[CH2]N + [NH]C(=O)CN[N+](=O)[O-]", "bond_dissociation_enthalpy_kj_per_mol": 393}
{"substituent": "methoxycarbonyl", "molecule": "COC(=O)CNC(=O)CN[N+](=O)[O-]", "product": "[CH2]C(=O)OC + [NH]C(=O)CN[N+](=O)[O-]", "bond_dissociation_enthalpy_kj_per_mol": 395}
{"substituent": "bromo", "molecule": "O=C(CN[N+](=O)[O-])NCBr", "product": "[NH]C(=O)CN[N+](=O)[O-] + [CH2]Br", "bond_dissociation_enthalpy_kj_per_mol": 400}
{"substituent": "H", "molecule": "CNC(=O)CN[N+](=O)[O-]", "product": "[CH3] + [NH]C(=O)CN[N+](=O)[O-]", "bond_dissociation_enthalpy_kj_per_mol": 405}
{"substituent": "methoxy", "molecule": "COCNC(=O)CN[N+](=O)[O-]", "product": "[CH2]OC + [NH]C(=O)CN[N+](=O)[O-]", "bond_dissociation_enthalpy_kj_per_mol": 412}
{"substituent": "methylsulfonyl", "molecule": "CS(=O)(=O)CNC(=O)CN[N+](=O)[O-]", "product": "[CH2]S(C)(=O)=O + [NH]C(=O)CN[N+](=O)[O-]", "bond_dissociation_enthalpy_kj_per_mol": 425}